Proton affinities, calculated (gas phase, 298.15 K, ±2 kJ/mol)

O=C(O)C1CCN(C2CC2)C(=O)C1

ion formed	atom	proton affinity (kJ/mol)
O=C(O)C1CCN(C2CC2)C(=[OH+])C1	O	941

C1CC2CSCSC2C1

ion formed	atom	proton affinity (kJ/mol)
C1CC2CSC[SH+]C2C1	S	854
C1CC2C[SH+]CSC2C1	S	850

O=C(NC1CCCNC1)c1ccc(S)c(C#CCO)c1

ion formed	atom	proton affinity (kJ/mol)
O=C(NC1CCC[NH2+]C1)c1ccc(S)c(C#CCO)c1	N	1001
OCC#Cc1cc(C(=[OH+])NC2CCCNC2)ccc1S	O	921
O=C(NC1CCCNC1)c1ccc(S)c(C#CC[OH2+])c1	O	798

N#Cc1cccc(CN)c1O

ion formed	atom	proton affinity (kJ/mol)
N#Cc1cccc(C[NH3+])c1O	N	908
[NH+]#Cc1cccc(CN)c1O	N	859